# Heats of reaction (computed, isolated molecules, 298.15 K, machine-learned potential, ±3 kJ/mol)

reaction,type,ΔH (kJ/mol)
OB(O)c1ncc(COC=Nc2cc3ccccc3cn2)s1 + C → COC=Nc1cc2ccccc2cn1 + Cc1cnc(B(O)O)s1,exchange of groups with methane,17
OB(O)c1ncc(COC=Nc2cc3ccccc3cn2)s1 + ClCl → OB(O)c1ncc(COC=Nc2cc3ccccc3c(Cl)n2)s1 + Cl,chlorination of the aromatic ring,-127
CC(=O)Nc1ccc(NC(C)=O)cc1 + O → CC(=O)Nc1ccc(N)cc1 + CC(=O)O,hydrolysis of the C(=O)-N bond,9
CC(=O)Nc1ccc(NC(C)=O)cc1 + ClCl → CC(=O)Nc1ccc(NC(=O)CCl)cc1 + Cl,chlorination of a saturated carbon,-113
Cc1nc(C(=O)O)c[nH]1 + O[N+](=O)[O-] → Cc1nc(C(=O)O)c([N+](=O)[O-])[nH]1 + O,nitration of the aromatic ring with nitric acid,-85
Cc1nc(C(=O)O)c[nH]1 + ClCl → O=C(O)c1c[nH]c(CCl)n1 + Cl,chlorination of a saturated carbon,-107
C=C(C)C(=N)COC(C)=O + O → C=C(C)C(=N)CO + CC(=O)O,hydrolysis of the C(=O)-O bond,4
C=C(C)C(=N)COC(C)=O + C → C=C(C)C(=N)COC=O + CC,exchange of groups with methane,43
C=Cc1nc(OC)c[nH]1 + C → C=C + COc1c[nH]c(C)n1,exchange of groups with methane,31
C=Cc1nc(OC)c[nH]1 + O[N+](=O)[O-] → C=Cc1nc(OC)c([N+](=O)[O-])[nH]1 + O,nitration of the aromatic ring with nitric acid,-124
Nc1ccc(C2C=CCOO2)cc1 + ClCl → Nc1ccc(C2(Cl)C=CCOO2)cc1 + Cl,chlorination of a saturated carbon,-126
Nc1ccc(C2C=CCOO2)cc1 + Br → Nc1ccc(C2CC(Br)COO2)cc1,addition of hydrogen bromide to the C=C bond,-78